## Calculated conformers (isolated molecules, atoms numbered as in the SMILES, hydrogens last, machine-learned potential, ±0.4 kJ/mol)

### NC(=O)[C@@H](N)Sc1ncncn1

conformer: shape, ΔE (kJ/mol)
1: H13-N1-C2-O3 -9°; N1-C2-C4-N5 153°; C2-C4-N5-H16 163°; C2-C4-S6-C7 92°; C4-S6-C7-N8 -10°; hydrogen bond N1-H···N8 2.14 Å, 0.0
2: H13-N1-C2-O3 4°; N1-C2-C4-N5 26°; C2-C4-N5-H16 -168°; C2-C4-S6-C7 -61°; C4-S6-C7-N8 -6°; hydrogen bond N5-H···N8 2.30 Å, 2.2
3: H13-N1-C2-O3 -177°; N1-C2-C4-N5 168°; C2-C4-N5-H16 2°; C2-C4-S6-C7 88°; C4-S6-C7-N8 -7°; hydrogen bond N1-H···N8 2.05 Å; hydrogen bond N5-H···O3 2.11 Å, 6.2
4: H13-N1-C2-O3 -3°; N1-C2-C4-N5 26°; C2-C4-N5-H16 -169°; C2-C4-S6-C7 79°; C4-S6-C7-N8 10°, 12.8

### CP(C)c1cc(O)cc([N+](=O)[O-])c1

1: C1-P2-C4-C5 130°; C5-C6-O7-H21 180°; C8-C9-N10-O11 180°, 0.0
2: C1-P2-C4-C5 16°; C5-C6-O7-H21 180°; C8-C9-N10-O11 180°, 0.1
3: C1-P2-C4-C5 129°; C5-C6-O7-H21 0°; C8-C9-N10-O11 0°, 0.3
4: C1-P2-C4-C5 -75°; C5-C6-O7-H21 -1°; C8-C9-N10-O11 -179°, 0.9
5: C1-P2-C4-C5 51°; C5-C6-O7-H21 180°; C8-C9-N10-O11 0°, 1.6

### CC(C)(C)[C@@H]1CC[C@@H]1C1CC1

1: C1-C2-C5-C6 177°; C7-C8-C9-C10 160°, 0.0
2: C1-C2-C5-C6 49°; C7-C8-C9-C10 90°, 3.3
3: C1-C2-C5-C6 49°; C7-C8-C9-C10 50°, 8.9
4: C1-C2-C5-C6 -68°; C7-C8-C9-C10 -72°, 31.2

### CC(C)(C)[C@@H]1CC[C@H]1C1CC1

1: C1-C2-C5-C6 59°; C7-C8-C9-C10 -152°, 0.0
2: C1-C2-C5-C6 -61°; C7-C8-C9-C10 41°, 2.2
3: C1-C2-C5-C6 51°; C7-C8-C9-C10 26°, 6.9
4: C1-C2-C5-C6 173°; C7-C8-C9-C10 147°, 6.9
5: C1-C2-C5-C6 -61°; C7-C8-C9-C10 61°, 9.2

### Cc1ccc(CC=C=CC(N)=O)cc1

1: C4-C5-C6-C7 83°; C5-C6-C7-C8 -107°; C8-C9-C10-N11 -5°; C9-C10-N11-H24 172°, 0.0
2: C4-C5-C6-C7 79°; C5-C6-C7-C8 -108°; C8-C9-C10-N11 -4°; C9-C10-N11-H24 11°, 0.0
3: C4-C5-C6-C7 81°; C5-C6-C7-C8 -106°; C8-C9-C10-N11 -4°; C9-C10-N11-H24 11°, 0.0
4: C4-C5-C6-C7 80°; C5-C6-C7-C8 -106°; C8-C9-C10-N11 -4°; C9-C10-N11-H24 11°, 0.1

### OB(O)[C@@H]1C[C@@H]1Br

1: H8-O1-B2-O3 -172°; O1-B2-O3-H9 1°; O1-B2-C4-C5 52°, 0.0
2: H8-O1-B2-O3 -172°; O1-B2-O3-H9 -178°; O1-B2-C4-C5 52°, 11.6